Calculated geometry and vibrations (gas phase, Å, at the energy minimum):

CC(=O)Oc1cc(C(F)(F)F)no1, C6H4F3NO3

Harmonic vibrations (cm^-1): 15, 46, 64, 93, 102, 137, 204, 288, 297, 358, 405, 438, 447, 560, 583, 592, 609, 687, 737, 749, 779, 810, 909, 973, 988, 1015, 1050, 1072, 1117, 1193, 1227, 1239, 1255, 1339, 1414, 1479, 1486, 1508, 1544, 1644, 1850, 3070, 3147, 3189, 3333
Zero-point energy: 65.8 kcal/mol
Entropy at 298.15 K (vibrations below 60 cm^-1 counted as 60): 456.1 J/(mol K)
Rotational constants (GHz): 2.082, 0.389, 0.348

17
CC(=O)Oc1cc(C(F)(F)F)no1 C6H4F3NO3
H 0.3434 -1.5356 0.2198
N -1.8752 0.0597 -1.6505
O 0.4333 1.4662 0.4529
C -0.2733 -0.8253 -0.2901
H 2.7859 1.9709 2.6746
C 2.0533 2.2830 1.9400
C -1.8051 -2.3665 -1.7226
F -0.8393 -2.9905 -2.4043
O -1.1909 1.0791 -0.9989
O 1.7041 -0.0693 1.5300
H 1.2869 2.9003 2.4025
F -2.8586 -2.2475 -2.5146
C 1.4272 1.0732 1.3305
C -1.3211 -1.0414 -1.2201
F -2.1384 -3.1589 -0.6991
H 2.5301 2.8739 1.1607
C -0.2623 0.5287 -0.2107

O=C(N[C@@H]1CCC[C@H]2CCCO[C@H]21)c1ccc2ccccc2c1, C20H23NO2

Harmonic vibrations (cm^-1): 17, 26, 42, 65, 87, 108, 144, 177, 184, 204, 209, 239, 255, 289, 312, 348, 353, 359, 385, 406, 433, 436, 472, 480, 488, 518, 521, 527, 573, 599, 638, 644, 661, 680, 741, 774, 780, 784, 790, 817, 843, 860, 864, 869, 879, 880, 908, 916, 918, 930, 963, 973, 979, 994, 999, 1011, 1019, 1030, 1038, 1055, 1072, 1088, 1115, 1129, 1139, 1148, 1155, 1162, 1171, 1173, 1201, 1214, 1221, 1238, 1255, 1261, 1283, 1289, 1298, 1313, 1318, 1350, 1354, 1363, 1367, 1380, 1380, 1387, 1392, 1394, 1399, 1407, 1416, 1420, 1425, 1469, 1484, 1488, 1494, 1495, 1499, 1504, 1510, 1537, 1554, 1620, 1644, 1678, 1727, 2986, 2996, 3008, 3015, 3028, 3036, 3043, 3045, 3070, 3075, 3077, 3084, 3093, 3098, 3107, 3163, 3173, 3178, 3180, 3194, 3207, 3212, 3649
Zero-point energy: 248.2 kcal/mol
Entropy at 298.15 K (vibrations below 60 cm^-1 counted as 60): 582.5 J/(mol K)
Rotational constants (GHz): 0.592, 0.117, 0.110

46
O=C(N[C@@H]1CCC[C@H]2CCCO[C@H]21)c1ccc2ccccc2c1 C20H23NO2
H 1.8443 -3.8756 -0.6822
H -5.4660 4.5233 3.0298
H 1.0989 -1.4057 0.9363
C 4.2211 -2.6396 0.1296
H -4.1735 5.4516 1.1500
C -2.7820 2.3330 1.2734
C -1.0640 2.0724 -0.4219
H -2.4133 5.1906 -0.5662
H 2.4101 -0.1079 -0.6311
H 4.0308 -3.6703 -0.1731
C -3.9995 4.4385 1.4881
C -1.2821 3.4067 -0.8429
H -5.0543 2.2018 3.8032
C 0.8157 -0.9130 -1.8087
H 4.6136 -0.7523 -0.8400
H 0.8529 -2.8012 -2.7789
H 2.9740 -2.8277 1.8924
C -3.5366 1.8233 2.3586
C -3.0134 3.6611 0.8338
H -0.5635 -4.0314 -1.1756
H -0.6702 3.7931 -1.6450
H 0.9369 -3.8600 0.8229
H -0.7461 -2.0711 -2.7193
H -1.0127 -0.4357 -0.8270
C -2.2393 4.1742 -0.2382
C 4.2957 -1.7673 -1.1110
H 5.1839 -2.6252 0.6431
C 1.7968 -1.9578 0.2983
C -4.4834 2.5988 2.9759
N -0.1350 -0.0505 -1.1246
C 0.0104 1.2995 -1.1204
C 2.0581 -1.1004 -0.9406
C -4.7178 3.9204 2.5350
H 3.4132 -1.1775 1.4774
C 3.1138 -2.1408 1.0553
C -0.1287 -3.0731 -0.8900
H 4.9995 -2.1654 -1.8390
H 1.1335 -0.4060 -2.7202
C -1.7962 1.5544 0.6189
H -1.6082 0.5523 0.9858
C 0.1630 -2.2479 -2.1410
C 1.1470 -3.2871 -0.0829
O 3.0410 -1.7002 -1.7703
H -3.3530 0.8102 2.6927
H -0.8757 -2.5731 -0.2639
O 0.9603 1.8586 -1.6464

CON1C(=O)CC(=O)NC1=O, C5H6N2O4

Harmonic vibrations (cm^-1): 45, 77, 102, 126, 141, 192, 343, 374, 387, 430, 459, 499, 535, 617, 628, 670, 678, 749, 775, 937, 955, 1013, 1101, 1175, 1185, 1218, 1232, 1258, 1310, 1373, 1425, 1431, 1451, 1464, 1497, 1507, 1781, 1800, 1828, 3050, 3072, 3138, 3138, 3173, 3604
Zero-point energy: 77.1 kcal/mol
Entropy at 298.15 K (vibrations below 60 cm^-1 counted as 60): 417.2 J/(mol K)
Rotational constants (GHz): 1.846, 0.989, 0.679

17
CON1C(=O)CC(=O)NC1=O C5H6N2O4
N 1.3811 1.1055 0.7515
H 2.2172 -1.5685 -0.5085
H 1.4174 -2.1171 0.9430
O -1.3929 0.3739 -1.3838
H -2.6789 -0.7042 -0.1630
C 0.1603 -1.1331 -0.4547
O -0.4545 -2.0685 -0.8959
H -3.3948 0.4580 -1.3081
H -2.5932 1.0641 0.1620
C 0.2342 1.3196 0.0046
O 2.9966 -0.1484 1.7035
C 1.4848 -1.2831 0.2489
O -0.2723 2.4031 -0.1011
C -2.5900 0.2879 -0.6010
C 2.0350 -0.0874 0.9781
H 1.7433 1.9243 1.2168
N -0.2931 0.1738 -0.5922

O=C(Nc1ccncn1)c1cc(O)ccc1C#Cc1nnc[nH]1, C15H10N6O2

Harmonic vibrations (cm^-1): 20, 39, 44, 67, 81, 87, 103, 115, 162, 169, 196, 238, 239, 240, 297, 374, 379, 385, 386, 428, 436, 440, 479, 519, 552, 568, 578, 589, 625, 658, 662, 684, 702, 710, 714, 786, 790, 798, 840, 848, 852, 853, 878, 899, 914, 973, 974, 982, 984, 1012, 1024, 1027, 1051, 1094, 1100, 1150, 1167, 1196, 1199, 1214, 1229, 1254, 1256, 1268, 1327, 1336, 1348, 1354, 1397, 1426, 1444, 1466, 1500, 1502, 1532, 1571, 1589, 1617, 1624, 1650, 1656, 1741, 2281, 3178, 3188, 3192, 3203, 3218, 3271, 3276, 3337, 3524, 3833
Zero-point energy: 150.3 kcal/mol
Entropy at 298.15 K (vibrations below 60 cm^-1 counted as 60): 583.7 J/(mol K)
Rotational constants (GHz): 0.319, 0.187, 0.118

33
O=C(Nc1ccncn1)c1cc(O)ccc1C#Cc1nnc[nH]1 C15H10N6O2
H 0.0982 -0.1272 0.3751
H 2.1412 -0.2861 5.0724
C -0.9299 0.9493 -3.2632
C -1.7060 -4.0237 1.2209
C 1.3465 1.5957 1.0650
N -1.1424 -4.0161 2.4352
C -0.4132 -2.9424 2.7040
H 0.4490 3.9538 -3.9717
C 0.8820 1.6655 -0.0520
N 2.5878 2.1899 3.0878
O -1.0342 2.3005 -5.2498
H 1.2840 3.6461 -1.6573
C 0.6609 2.8924 -2.1160
C 0.3442 1.7458 -1.3696
H 0.9556 -0.5240 2.7572
C 2.1657 0.4290 4.2698
N -0.4939 -0.8117 -0.0735
H -2.3055 -4.8908 0.9773
C -0.9303 -0.5410 -1.3462
H -1.5655 1.5526 -5.5334
H 0.0564 -2.9065 3.6790
C -0.7664 -1.9260 0.6974
C -0.4699 0.7568 -1.9606
N -0.1902 -1.8960 1.9083
H -1.5517 0.1762 -3.6943
C 0.1996 3.0694 -3.4045
N 1.5309 0.2541 3.0861
C -1.5575 -3.0043 0.2989
O -1.6511 -1.2994 -1.9663
H -2.0200 -3.0275 -0.6712
C -0.6022 2.0879 -3.9818
C 1.8253 1.3834 2.3804
N 2.8027 1.5743 4.2966